Isomers (calculated, gas phase, 298.15 K):

C11H11NO3 (±1 kJ/mol):

{"isomer": "CC(=O)[C@H]1O[C@@H]1C(=O)Nc1ccccc1", "delta_h_relative_to_the_lowest_isomer_listed_kj_per_mol": 0}
{"isomer": "CC(=O)[C@H]1O[C@H]1C(=O)Nc1ccccc1", "delta_h_relative_to_the_lowest_isomer_listed_kj_per_mol": 2}

C7H12ClF (±0.8 kJ/mol):

{"isomer": "F[C@@H]1CC[C@H](CCl)CC1", "delta_h_relative_to_the_lowest_isomer_listed_kj_per_mol": 0}
{"isomer": "F[C@@H]1CC[C@@H](CCl)CC1", "delta_h_relative_to_the_lowest_isomer_listed_kj_per_mol": 1}

C7H7BrN2O2 (±2 kJ/mol):

{"isomer": "CC(=O)Nc1cc(O)nc(Br)c1", "delta_h_relative_to_the_lowest_isomer_listed_kj_per_mol": 0}
{"isomer": "Cc1ccc(Br)c(N)c1[N+](=O)[O-]", "delta_h_relative_to_the_lowest_isomer_listed_kj_per_mol": 308}
{"isomer": "NCc1c(Br)cccc1[N+](=O)[O-]", "delta_h_relative_to_the_lowest_isomer_listed_kj_per_mol": 350}
{"isomer": "CNc1cccc([N+](=O)[O-])c1Br", "delta_h_relative_to_the_lowest_isomer_listed_kj_per_mol": 364}

C11H14N2O2 (±3 kJ/mol):

{"isomer": "NCCOc1cnc2c(c1C=O)CCC2", "delta_h_relative_to_the_lowest_isomer_listed_kj_per_mol": 0}
{"isomer": "CC(=O)[C@H]1CCN[C@@H]2c3ocnc3C[C@H]12", "delta_h_relative_to_the_lowest_isomer_listed_kj_per_mol": 18}
{"isomer": "CC(C)c1ccc(/C=N/O)cc1/C=N/O", "delta_h_relative_to_the_lowest_isomer_listed_kj_per_mol": 214}
{"isomer": "C#CCCc1nc(CCCOC=C)no1", "delta_h_relative_to_the_lowest_isomer_listed_kj_per_mol": 274}